# Bond lengths and angles (calculated, gas phase, atoms numbered as in the SMILES, hydrogens last)

## NC/C=C/C=C\C=C\c1ccncc1

bond: length (Å)
N1-C2: 1.458
C2-C3: 1.497
C3=C4: 1.341
C4-C5: 1.449
C5=C6: 1.352
C6-C7: 1.444
C7=C8: 1.347
C8-C9: 1.461
C9:C10: 1.396
C10:C11: 1.389
C11:N12: 1.334
N12:C13: 1.338
C13:C14: 1.386
C14:C9: 1.399
N1-H15: 1.010
N1-H16: 1.012
C2-H17: 1.097
C2-H18: 1.093
C3-H19: 1.086
C4-H20: 1.082
C5-H21: 1.084
C6-H22: 1.084
C7-H23: 1.082
C8-H24: 1.085
C10-H25: 1.082
C11-H26: 1.083
C13-H27: 1.082
C14-H28: 1.081

angle: value (degrees)
N1-C2-C3: 112.3
C2-C3-C4: 125.0
C3-C4-C5: 122.4
C4-C5-C6: 126.2
C5-C6-C7: 125.8
C6-C7-C8: 122.5
C7-C8-C9: 126.0
C8-C9-C10: 119.7
C8-C9-C14: 123.9
C10-C9-C14: 116.5
C9-C10-C11: 119.7
C10-C11-N12: 123.9
C11-N12-C13: 116.3
N12-C13-C14: 124.3

## Nc1ccc(/C=C/C=C/C=C/B(O)O)cc1

bond: length (Å)
N1-C2: 1.394
C2:C3: 1.395
C3:C4: 1.387
C4:C5: 1.398
C5-C6: 1.458
C6=C7: 1.348
C7-C8: 1.440
C8=C9: 1.351
C9-C10: 1.443
C10=C11: 1.349
C11-B12: 1.551
B12-O13: 1.371
B12-O14: 1.363
C5:C15: 1.401
C15:C16: 1.383
C16:C2: 1.399
N1-H17: 1.006
N1-H18: 1.006
C3-H19: 1.082
C4-H20: 1.083
C6-H21: 1.086
C7-H22: 1.084
C8-H23: 1.086
C9-H24: 1.086
C10-H25: 1.086
C11-H26: 1.088
O13-H27: 0.956
O14-H28: 0.959
C15-H29: 1.081
C16-H30: 1.083

angle: value (degrees)
N1-C2-C3: 120.9
N1-C2-C16: 120.5
C3-C2-C16: 118.5
C2-C3-C4: 120.3
C3-C4-C5: 121.8
C4-C5-C6: 119.3
C4-C5-C15: 117.3
C6-C5-C15: 123.4
C5-C6-C7: 127.1
C6-C7-C8: 122.9
C7-C8-C9: 124.1
C8-C9-C10: 123.2
C9-C10-C11: 124.7
C10-C11-B12: 122.3

## Nc1ccc(/C=C/C=C/C=C\B(O)O)cc1

bond: length (Å)
N1-C2: 1.394
C2:C3: 1.399
C3:C4: 1.383
C4:C5: 1.401
C5-C6: 1.458
C6=C7: 1.349
C7-C8: 1.440
C8=C9: 1.352
C9-C10: 1.444
C10=C11: 1.353
C11-B12: 1.554
B12-O13: 1.365
B12-O14: 1.372
C5:C15: 1.398
C15:C16: 1.387
C16:C2: 1.395
N1-H17: 1.006
N1-H18: 1.006
C3-H19: 1.082
C4-H20: 1.081
C6-H21: 1.086
C7-H22: 1.084
C8-H23: 1.086
C9-H24: 1.082
C10-H25: 1.087
C11-H26: 1.087
O13-H27: 0.960
O14-H28: 0.956
C15-H29: 1.083
C16-H30: 1.082

angle: value (degrees)
N1-C2-C3: 120.6
N1-C2-C16: 120.9
C3-C2-C16: 118.5
C2-C3-C4: 120.7
C3-C4-C5: 121.3
C4-C5-C6: 123.4
C4-C5-C15: 117.3
C6-C5-C15: 119.3
C5-C6-C7: 127.1
C6-C7-C8: 122.8
C7-C8-C9: 124.0
C8-C9-C10: 121.7
C9-C10-C11: 126.7
C10-C11-B12: 128.0

## Nc1ccc(/C=C/C=C/C=C/Br)cc1

bond: length (Å)
N1-C2: 1.394
C2:C3: 1.399
C3:C4: 1.383
C4:C5: 1.401
C5-C6: 1.458
C6=C7: 1.348
C7-C8: 1.441
C8=C9: 1.350
C9-C10: 1.445
C10=C11: 1.337
C11-Br12: 1.879
C5:C13: 1.398
C13:C14: 1.387
C14:C2: 1.395
N1-H15: 1.006
N1-H16: 1.006
C3-H17: 1.083
C4-H18: 1.081
C6-H19: 1.086
C7-H20: 1.084
C8-H21: 1.086
C9-H22: 1.085
C10-H23: 1.083
C11-H24: 1.079
C13-H25: 1.083
C14-H26: 1.082

angle: value (degrees)
N1-C2-C3: 120.5
N1-C2-C14: 120.9
C3-C2-C14: 118.5
C2-C3-C4: 120.7
C3-C4-C5: 121.3
C4-C5-C6: 123.5
C4-C5-C13: 117.3
C6-C5-C13: 119.2
C5-C6-C7: 127.2
C6-C7-C8: 122.8
C7-C8-C9: 124.0
C8-C9-C10: 123.1
C9-C10-C11: 122.6
C10-C11-Br12: 122.5

## Nc1ccc(/C=C/C=C/C=C\Br)cc1

bond: length (Å)
N1-C2: 1.393
C2:C3: 1.395
C3:C4: 1.387
C4:C5: 1.398
C5-C6: 1.457
C6=C7: 1.348
C7-C8: 1.440
C8=C9: 1.350
C9-C10: 1.442
C10=C11: 1.339
C11-Br12: 1.884
C5:C13: 1.401
C13:C14: 1.383
C14:C2: 1.399
N1-H15: 1.006
N1-H16: 1.006
C3-H17: 1.082
C4-H18: 1.083
C6-H19: 1.086
C7-H20: 1.084
C8-H21: 1.086
C9-H22: 1.083
C10-H23: 1.085
C11-H24: 1.077
C13-H25: 1.081
C14-H26: 1.082

angle: value (degrees)
N1-C2-C3: 120.9
N1-C2-C14: 120.5
C3-C2-C14: 118.5
C2-C3-C4: 120.3
C3-C4-C5: 121.8
C4-C5-C6: 119.3
C4-C5-C13: 117.3
C6-C5-C13: 123.4
C5-C6-C7: 127.1
C6-C7-C8: 122.8
C7-C8-C9: 123.9
C8-C9-C10: 122.6
C9-C10-C11: 126.9
C10-C11-Br12: 123.6

## Nc1ccc(/C=C/C=C\C=C\Br)cc1

bond: length (Å)
N1-C2: 1.394
C2:C3: 1.395
C3:C4: 1.387
C4:C5: 1.398
C5-C6: 1.458
C6=C7: 1.348
C7-C8: 1.443
C8=C9: 1.352
C9-C10: 1.448
C10=C11: 1.337
C11-Br12: 1.879
C5:C13: 1.401
C13:C14: 1.383
C14:C2: 1.399
N1-H15: 1.006
N1-H16: 1.006
C3-H17: 1.082
C4-H18: 1.083
C6-H19: 1.086
C7-H20: 1.083
C8-H21: 1.084
C9-H22: 1.083
C10-H23: 1.082
C11-H24: 1.079
C13-H25: 1.081
C14-H26: 1.082

angle: value (degrees)
N1-C2-C3: 120.9
N1-C2-C14: 120.5
C3-C2-C14: 118.5
C2-C3-C4: 120.3
C3-C4-C5: 121.8
C4-C5-C6: 119.2
C4-C5-C13: 117.3
C6-C5-C13: 123.5
C5-C6-C7: 127.2
C6-C7-C8: 122.0
C7-C8-C9: 126.6
C8-C9-C10: 125.5
C9-C10-C11: 121.8
C10-C11-Br12: 122.5